Bond lengths and angles (calculated, isolated molecules, atoms numbered as in the SMILES, hydrogens last)

C/N=C(\CB(O)O)C1CC1

| bond | length (Å) |
| --- | --- |
| C1-N2 | 1.455 |
| N2=C3 | 1.274 |
| C3-C4 | 1.503 |
| C4-B5 | 1.586 |
| B5-O6 | 1.363 |
| B5-O7 | 1.360 |
| C3-C8 | 1.492 |
| C8-C9 | 1.499 |
| C9-C10 | 1.493 |
| C10-C8 | 1.526 |
| C1-H11 | 1.093 |
| C1-H12 | 1.092 |
| C1-H13 | 1.086 |
| C4-H14 | 1.094 |
| C4-H15 | 1.088 |
| O6-H16 | 0.961 |
| O7-H17 | 0.960 |
| C8-H18 | 1.081 |
| C9-H19 | 1.079 |
| C9-H20 | 1.079 |
| C10-H21 | 1.080 |
| C10-H22 | 1.081 |

| angle | value (degrees) |
| --- | --- |
| C1-N2-C3 | 118.5 |
| N2-C3-C4 | 126.3 |
| N2-C3-C8 | 118.1 |
| C4-C3-C8 | 115.3 |
| C3-C4-B5 | 112.6 |
| C4-B5-O6 | 123.6 |
| C4-B5-O7 | 118.0 |
| O6-B5-O7 | 118.4 |
| C3-C8-C9 | 119.7 |
| C3-C8-C10 | 117.6 |
| C9-C8-C10 | 59.1 |
| C8-C9-C10 | 61.3 |
| C9-C10-C8 | 59.5 |

C/N=C(/CB(O)O)OC

| bond | length (Å) |
| --- | --- |
| C1-N2 | 1.455 |
| N2=C3 | 1.272 |
| C3-C4 | 1.498 |
| C4-B5 | 1.591 |
| B5-O6 | 1.346 |
| B5-O7 | 1.367 |
| C3-O8 | 1.358 |
| O8-C9 | 1.423 |
| C1-H10 | 1.086 |
| C1-H11 | 1.090 |
| C1-H12 | 1.091 |
| C4-H13 | 1.093 |
| C4-H14 | 1.094 |
| O6-H15 | 0.984 |
| O7-H16 | 0.960 |
| C9-H17 | 1.088 |
| C9-H18 | 1.085 |
| C9-H19 | 1.088 |

| angle | value (degrees) |
| --- | --- |
| C1-N2-C3 | 117.9 |
| N2-C3-C4 | 121.9 |
| N2-C3-O8 | 118.8 |
| C4-C3-O8 | 119.3 |
| C3-C4-B5 | 116.2 |
| C4-B5-O6 | 123.7 |
| C4-B5-O7 | 115.6 |
| O6-B5-O7 | 120.8 |
| C3-O8-C9 | 119.7 |

C/N=C(\CB(O)O)[S@](C)=O

| bond | length (Å) |
| --- | --- |
| C1-N2 | 1.459 |
| N2=C3 | 1.264 |
| C3-C4 | 1.495 |
| C4-B5 | 1.596 |
| B5-O6 | 1.363 |
| B5-O7 | 1.349 |
| C3-S8 | 1.821 |
| S8-C9 | 1.796 |
| S8=O10 | 1.498 |
| C1-H11 | 1.091 |
| C1-H12 | 1.085 |
| C1-H13 | 1.091 |
| C4-H14 | 1.088 |
| C4-H15 | 1.093 |
| O6-H16 | 0.960 |
| O7-H17 | 0.974 |
| C9-H18 | 1.088 |
| C9-H19 | 1.087 |
| C9-H20 | 1.088 |

| angle | value (degrees) |
| --- | --- |
| C1-N2-C3 | 118.1 |
| N2-C3-C4 | 131.1 |
| N2-C3-S8 | 113.4 |
| C4-C3-S8 | 115.5 |
| C3-C4-B5 | 111.5 |
| C4-B5-O6 | 117.4 |
| C4-B5-O7 | 122.2 |
| O6-B5-O7 | 120.3 |
| C3-S8-C9 | 95.1 |
| C3-S8-O10 | 106.6 |
| C9-S8-O10 | 105.5 |

C/N=C(\CBr)OC

| bond | length (Å) |
| --- | --- |
| C1-N2 | 1.455 |
| N2=C3 | 1.265 |
| C3-C4 | 1.496 |
| C4-Br5 | 1.948 |
| C3-O6 | 1.346 |
| O6-C7 | 1.427 |
| C1-H8 | 1.086 |
| C1-H9 | 1.092 |
| C1-H10 | 1.092 |
| C4-H11 | 1.083 |
| C4-H12 | 1.083 |
| C7-H13 | 1.084 |
| C7-H14 | 1.088 |
| C7-H15 | 1.087 |

| angle | value (degrees) |
| --- | --- |
| C1-N2-C3 | 118.2 |
| N2-C3-C4 | 127.9 |
| N2-C3-O6 | 121.8 |
| C4-C3-O6 | 110.3 |
| C3-C4-Br5 | 109.7 |
| C3-O6-C7 | 115.2 |

C/N=C(/CC#N)C(F)(F)F

| bond | length (Å) |
| --- | --- |
| C1-N2 | 1.452 |
| N2=C3 | 1.262 |
| C3-C4 | 1.513 |
| C4-C5 | 1.464 |
| C5#N6 | 1.155 |
| C3-C7 | 1.530 |
| C7-F8 | 1.333 |
| C7-F9 | 1.333 |
| C7-F10 | 1.337 |
| C1-H11 | 1.088 |
| C1-H12 | 1.087 |
| C1-H13 | 1.087 |
| C4-H14 | 1.087 |
| C4-H15 | 1.090 |

| angle | value (degrees) |
| --- | --- |
| C1-N2-C3 | 122.8 |
| N2-C3-C4 | 118.7 |
| N2-C3-C7 | 124.9 |
| C4-C3-C7 | 116.4 |
| C3-C4-C5 | 111.9 |
| C4-C5-N6 | 179.0 |
| C3-C7-F8 | 111.0 |
| C3-C7-F9 | 111.7 |
| C3-C7-F10 | 111.1 |
| F8-C7-F9 | 107.7 |
| F8-C7-F10 | 107.2 |
| F9-C7-F10 | 107.8 |

C/N=C(\CC#N)C(F)(F)F

| bond | length (Å) |
| --- | --- |
| C1-N2 | 1.451 |
| N2=C3 | 1.261 |
| C3-C4 | 1.523 |
| C4-C5 | 1.462 |
| C5#N6 | 1.156 |
| C3-C7 | 1.515 |
| C7-F8 | 1.315 |
| C7-F9 | 1.341 |
| C7-F10 | 1.344 |
| C1-H11 | 1.091 |
| C1-H12 | 1.086 |
| C1-H13 | 1.090 |
| C4-H14 | 1.090 |
| C4-H15 | 1.088 |

| angle | value (degrees) |
| --- | --- |
| C1-N2-C3 | 119.8 |
| N2-C3-C4 | 128.0 |
| N2-C3-C7 | 118.0 |
| C4-C3-C7 | 114.1 |
| C3-C4-C5 | 111.5 |
| C4-C5-N6 | 178.4 |
| C3-C7-F8 | 113.6 |
| C3-C7-F9 | 109.8 |
| C3-C7-F10 | 109.7 |
| F8-C7-F9 | 108.5 |
| F8-C7-F10 | 108.3 |
| F9-C7-F10 | 106.8 |